Geometry (calculated, gas phase, Å, at the energy minimum)

CC(=O)CCOC(=O)OCC1CCC1, C10H16O4

Rotational constants (GHz): 2.250, 0.216, 0.214

30
CC(=O)CCOC(=O)OCC1CCC1
C 0.42 -0.42 5.55
C 1.11 0.34 4.45
O 1.89 1.24 4.68
C 0.77 -0.06 3.03
C 1.38 0.88 2.02
O 1.15 0.42 0.68
C -0.08 0.64 0.21
O -0.98 1.17 0.82
O -0.14 0.19 -1.03
C -1.42 0.35 -1.67
C -1.29 -0.09 -3.10
C -0.67 -1.47 -3.43
C -0.01 -0.82 -4.66
C -0.20 0.56 -3.99
H -0.64 -0.17 5.54
H 0.49 -1.50 5.37
H 0.85 -0.17 6.51
H -0.32 -0.09 2.92
H 1.13 -1.08 2.87
H 2.46 0.91 2.12
H 0.98 1.88 2.13
H -2.16 -0.25 -1.13
H -1.72 1.40 -1.59
H -2.26 0.01 -3.57
H 0.08 -1.74 -2.68
H -1.35 -2.30 -3.58
H -0.64 -0.92 -5.55
H 1.00 -1.13 -4.91
H -0.49 1.40 -4.62
H 0.67 0.82 -3.40

CS(=O)(=O)[C@@H]1CC[C@@H](S)C1, C6H12O2S2

Rotational constants (GHz): 2.164, 0.572, 0.550

22
CS(=O)(=O)[C@@H]1CC[C@@H](S)C1
C 2.56 -0.12 1.55
S 1.31 -1.14 0.84
O 1.96 -2.13 0.03
O 0.43 -1.56 1.90
C 0.42 -0.05 -0.23
C -0.36 1.05 0.53
C -1.83 0.81 0.18
C -1.80 0.10 -1.17
S -1.50 1.36 -2.45
C -0.63 -0.86 -1.01
H 3.13 -0.77 2.22
H 3.20 0.26 0.76
H 2.10 0.68 2.12
H 1.16 0.37 -0.91
H -0.19 1.00 1.60
H -0.03 2.03 0.18
H -2.27 0.13 0.91
H -2.42 1.72 0.17
H -2.73 -0.42 -1.39
H -1.30 0.50 -3.46
H -0.96 -1.71 -0.41
H -0.24 -1.25 -1.95

COC(O)(Cc1cccs1)OC, C8H12O3S

Rotational constants (GHz): 1.816, 0.522, 0.466

24
COC(O)(Cc1cccs1)OC
C -2.48 0.89 -2.20
O -1.26 0.19 -2.00
C -0.58 0.54 -0.84
O -0.34 1.91 -0.79
C 0.74 -0.22 -0.90
C 1.55 -0.13 0.35
C 1.99 -1.17 1.13
C 2.76 -0.76 2.24
C 2.91 0.60 2.29
S 2.11 1.37 1.00
O -1.34 0.27 0.31
C -1.71 -1.08 0.49
H -2.30 1.95 -2.31
H -2.90 0.49 -3.12
H -3.17 0.71 -1.38
H -0.74 2.23 0.02
H 0.54 -1.27 -1.11
H 1.28 0.19 -1.75
H 1.76 -2.20 0.89
H 3.19 -1.43 2.97
H 3.44 1.18 3.03
H -2.42 -1.10 1.32
H -2.18 -1.48 -0.41
H -0.85 -1.69 0.76

Nc1cccc(CC=O)c1, C8H9NO

Rotational constants (GHz): 2.386, 0.868, 0.675

19
Nc1cccc(CC=O)c1
N 0.62 0.08 -2.89
C 0.50 -0.34 -1.57
C 1.28 -1.39 -1.08
C 1.20 -1.76 0.25
C 0.34 -1.10 1.13
C -0.45 -0.05 0.65
C -1.35 0.72 1.57
C -0.75 2.08 1.85
O -1.30 3.13 1.61
C -0.36 0.32 -0.69
H 0.93 -0.64 -3.53
H -0.18 0.57 -3.25
H 1.95 -1.91 -1.75
H 1.80 -2.58 0.62
H 0.27 -1.40 2.16
H -1.45 0.19 2.52
H -2.34 0.87 1.14
H 0.26 2.06 2.29
H -0.96 1.15 -1.05